# Ladder of single atoms of Cl, Na and O, Na5Cl5O6, computed

Start (Å):
O 0.05 0.03 -0.08
Cl 0.01 3.62 -0.03
O 0.04 5.43 -0.05
Na -0.03 7.16 0.04
Cl -0.13 9.09 -0.09
O -0.05 10.90 0.02
Na 3.82 -0.06 -0.00
Cl 3.75 1.81 0.07
O 3.79 3.60 -0.00
Na 3.90 5.41 -0.00
Cl 3.81 7.21 0.01
O 3.85 9.09 -0.07
Na 3.82 11.00 0.04
Cl 1.94 1.94 0.07
O 1.95 5.70 0.15
Na 1.88 9.31 -0.04

Relaxed: Na5Cl5O6
Energy released: 24.8 eV, ±2%

Relaxed positions (Å):
O (-0.36, 2.72, 0.25); Cl (1.13, 3.96, -0.86); O (2.47, 5.00, -1.45); Na (0.91, 6.00, 0.93); Cl (-0.41, 9.06, 0.27); O (0.98, 8.10, 0.24); Na (1.56, 1.78, 0.96); Cl (4.00, 2.69, 2.37); O (3.71, 2.11, 0.80); Na (4.21, 4.06, -0.10); Cl (4.55, 9.33, -1.16); O (3.04, 9.51, -1.91); Na (2.16, 10.01, 0.02); Cl (-0.67, 3.65, 1.61); O (2.89, 5.81, -0.29); Na (2.24, 7.45, -1.65)

Heated to 2200 K, 1.5 ps at each temperature: Na5Cl4O5 and ClO


# Snake of single atoms of Br and K, K6Br6

Start (Å):
Br 0.01 -0.09 -0.08
K 1.54 2.33 -0.00
Br 3.69 3.60 0.01
K 5.65 1.99 -0.06
Br 7.32 -0.47 -0.02
K 8.89 -2.71 0.10
Br 11.29 -3.73 -0.03
K 13.08 -1.69 -0.06
Br 14.49 0.77 0.01
K 16.14 3.02 0.09
Br 18.69 3.46 0.10
K 20.28 1.28 -0.02

Relaxed: K6Br6
Energy released: 5.2 eV, ±2%

Relaxed positions (Å):
Br (5.42, 0.12, -0.14); K (3.47, 2.45, -0.03); Br (5.53, 4.59, -0.12); K (7.62, 2.38, -0.24); Br (10.07, 0.35, -0.07); K (7.74, -1.94, 0.05); Br (9.67, -4.25, 0.01); K (11.98, -2.32, -0.10); Br (14.62, -0.66, 0.07); K (12.81, 1.93, 0.14); Br (15.22, 3.78, 0.25); K (16.92, 1.34, 0.21)

Heated to 2200 K, 1.5 ps at each temperature: 2 K3Br3